# Bond dissociation enthalpy by substituent (computed, gas phase, 298.15 K, from a machine-learned potential, ±0.5 kcal/mol)

substituent,molecule,product,bond dissociation enthalpy (kcal/mol)
chloro,N#Cc1cocc1Cl,N#Cc1co[c]c1Cl + [H],122.5
dimethylamino,CN(C)c1cocc1C#N,CN(C)c1[c]occ1C#N + [H],116.8
aminomethyl,N#Cc1cocc1CN,N#Cc1co[c]c1CN + [H],120.9
formyl,N#Cc1cocc1C=O,N#Cc1co[c]c1C=O + [H],121.5
carboxy,N#Cc1cocc1C(=O)O,N#Cc1co[c]c1C(=O)O + [H],122.1
methylsulfonyl,CS(=O)(=O)c1cocc1C#N,CS(=O)(=O)c1[c]occ1C#N + [H],123.2
nitro,N#Cc1cocc1[N+](=O)[O-],N#Cc1co[c]c1[N+](=O)[O-] + [H],123.4
acetyl,CC(=O)c1cocc1C#N,CC(=O)c1[c]occ1C#N + [H],121.6
acetamido,CC(=O)Nc1cocc1C#N,CC(=O)Nc1[c]occ1C#N + [H],122.5
bromo,N#Cc1cocc1Br,N#Cc1co[c]c1Br + [H],122.5
ethyl,CCc1cocc1C#N,CCc1[c]occ1C#N + [H],120.8
methyl,Cc1cocc1C#N,Cc1[c]occ1C#N + [H],120.9
benzyl,N#Cc1cocc1Cc1ccccc1,N#Cc1co[c]c1Cc1ccccc1 + [H],121.2
amino,N#Cc1cocc1N,N#Cc1co[c]c1N + [H],121.7
cyclopropyl,N#Cc1cocc1C1CC1,N#Cc1co[c]c1C1CC1 + [H],120.8
hydroxy,N#Cc1cocc1O,N#Cc1co[c]c1O + [H],122.7
trifluoromethyl,N#Cc1cocc1C(F)(F)F,N#Cc1co[c]c1C(F)(F)F + [H],122.4
methoxy,COc1cocc1C#N,COc1[c]occ1C#N + [H],121.7
fluoro,N#Cc1cocc1F,N#Cc1co[c]c1F + [H],122.9
ethynyl,C#Cc1cocc1C#N,C#Cc1[c]occ1C#N + [H],121.7